# Conformers (calculated, gas phase, atoms numbered as in the SMILES, hydrogens last, ±0.1 kcal/mol)

## CC(=O)c1cc(C2CC2)c(CN)o1

| conformer | shape | ΔE (kcal/mol) |
| --- | --- | --- |
| 1 | C1-C2-C4-C5 180°; C5-C6-C7-C8 55°; C6-C10-C11-N12 114°; C10-C11-N12-H25 -57° | 0.00 |
| 2 | C1-C2-C4-C5 179°; C5-C6-C7-C8 -136°; C6-C10-C11-N12 -98°; C10-C11-N12-H25 -176° | 0.28 |
| 3 | C1-C2-C4-C5 2°; C5-C6-C7-C8 127°; C6-C10-C11-N12 119°; C10-C11-N12-H25 59° | 0.82 |
| 4 | C1-C2-C4-C5 0°; C5-C6-C7-C8 56°; C6-C10-C11-N12 -114°; C10-C11-N12-H25 -59° | 0.92 |
| 5 | C1-C2-C4-C5 1°; C5-C6-C7-C8 66°; C6-C10-C11-N12 98°; C10-C11-N12-H25 176° | 0.98 |

## CC(=O)c1cc(F)oc1Cl

| conformer | shape | ΔE (kcal/mol) |
| --- | --- | --- |
| 1 | C1-C2-C4-C5 180° | 0.00 |
| 2 | C1-C2-C4-C5 -1° | 1.65 |

## CC(=O)c1cc(O)c(C(C)=O)o1

| conformer | shape | ΔE (kcal/mol) |
| --- | --- | --- |
| 1 | C1-C2-C4-C5 180°; C5-C6-O7-H17 -180°; C6-C8-C9-C10 180°; hydrogen bond O7-H···O11 1.93 Å | 0.00 |
| 2 | C1-C2-C4-C5 0°; C5-C6-O7-H17 -180°; C6-C8-C9-C10 180°; hydrogen bond O7-H···O11 1.94 Å | 1.02 |
| 3 | C1-C2-C4-C5 180°; C5-C6-O7-H17 -1°; C6-C8-C9-C10 1° | 7.58 |
| 4 | C1-C2-C4-C5 -180°; C5-C6-O7-H17 -179°; C6-C8-C9-C10 0° | 8.28 |

## CC(C)(C)c1cc(C=O)c(CN)o1

| conformer | shape | ΔE (kcal/mol) |
| --- | --- | --- |
| 1 | C1-C2-C5-C6 120°; C6-C7-C8-O9 175°; C7-C10-C11-N12 65°; C10-C11-N12-H27 54° | 0.00 |
| 2 | C1-C2-C5-C6 -117°; C6-C7-C8-O9 0°; C7-C10-C11-N12 -109°; C10-C11-N12-H27 -59° | 0.35 |
| 3 | C1-C2-C5-C6 119°; C6-C7-C8-O9 176°; C7-C10-C11-N12 69°; C10-C11-N12-H27 173° | 0.88 |

## CC(C)(C)c1cc(C=O)oc1C(N)=O

| conformer | shape | ΔE (kcal/mol) |
| --- | --- | --- |
| 1 | C1-C2-C5-C6 0°; C6-C7-C8-O9 180°; O10-C11-C12-N13 0°; C11-C12-N13-H26 179° | 0.00 |
| 2 | C1-C2-C5-C6 119°; C6-C7-C8-O9 0°; O10-C11-C12-N13 1°; C11-C12-N13-H26 -178° | 0.38 |
| 3 | C1-C2-C5-C6 177°; C6-C7-C8-O9 -180°; O10-C11-C12-N13 -2°; C11-C12-N13-H26 1° | 4.14 |

## CC(C)(C)c1cc(Cc2ccccc2)c(CN)o1

| conformer | shape | ΔE (kcal/mol) |
| --- | --- | --- |
| 1 | C1-C2-C5-C6 118°; C6-C7-C8-C9 116°; C7-C8-C9-C10 121°; C7-C15-C16-N17 93°; C15-C16-N17-H38 -60° | 0.00 |
| 2 | C1-C2-C5-C6 -2°; C6-C7-C8-C9 81°; C7-C8-C9-C10 6°; C7-C15-C16-N17 100°; C15-C16-N17-H38 59° | 0.38 |
| 3 | C1-C2-C5-C6 118°; C6-C7-C8-C9 59°; C7-C8-C9-C10 63°; C7-C15-C16-N17 -112°; C15-C16-N17-H38 -60° | 0.41 |
| 4 | C1-C2-C5-C6 119°; C6-C7-C8-C9 73°; C7-C8-C9-C10 -121°; C7-C15-C16-N17 99°; C15-C16-N17-H38 174° | 0.49 |
| 5 | C1-C2-C5-C6 1°; C6-C7-C8-C9 83°; C7-C8-C9-C10 -73°; C7-C15-C16-N17 -117°; C15-C16-N17-H38 -60° | 1.15 |